## Tautomeric equilibria, computed (isolated molecules, 298.15 K, ±0.4 to 1 kcal/mol)

tautomer A: tautomer B | ΔH (A to B) (kcal/mol) | ΔG (A to B) (kcal/mol)
- N#CC=C1NC=NS1: N#CCc1ncns1 | -9.8 | -9.9
- N#CC=C1N=CNS1: N#CCc1ncns1 | -18.3 | -18.1
- N#CN(O)c1c[nH]nc1Br: N#CN(O)c1cn[nH]c1Br | 1.9 | 1.8
- N#CN(c1ncccn1)S(=O)(=O)c1ncc(N=CCO)s1: N#CN(c1ncccn1)S(=O)(=O)c1ncc(NCC=O)s1 | -4.5 | -4.6
- N#CN(c1ncccn1)S(=O)(=O)c1ncc(NC=CO)s1: N#CN(c1ncccn1)S(=O)(=O)c1ncc(NCC=O)s1 | -6.0 | -5.4
- N#CN1CC(N)(C#N)C1C=C1NC=C(OC(O)=C2CCCCC2)O1: N#CN1CC(N)(C#N)C1Cc1ncc(OC(=O)C2CCCCC2)o1 | -43.7 | -44.1
- N#CN1CC(N)(C#N)C1Cc1ncc(OC(O)=C2CCCCC2)o1: N#CN1CC(N)(C#N)C1Cc1ncc(OC(=O)C2CCCCC2)o1 | -22.6 | -23.6
- N#CN1CC(N)(C#N)C1C=C1NC=C(OC(=O)C2CCCCC2)O1: N#CN1CC(N)(C#N)C1Cc1ncc(OC(=O)C2CCCCC2)o1 | -21.2 | -20.8
- N#CN1COC(OCC(CN=O)S(N)(=O)=O)C1: N#CN1COC(OCC(C=NO)S(N)(=O)=O)C1 | -17.1 | -15.8
- N#CN=NC1=NONN1: N#CNNc1nnon1 | -41.3 | -41.5
- N#CN=NC1=NNON1: N#CNNc1nnon1 | -51.7 | -51.5
- N#CNN=c1nno[nH]1: N#CNNc1nnon1 | -18.9 | -18.9
- N#CNc1ncn[nH]1: N#CNc1nc[nH]n1 | -0.8 | -0.8
- N#CN=c1[nH]cn[nH]1: N#CNc1nc[nH]n1 | -0.1 | -0.8
- N#CNc1nnc[nH]1: N#CNc1nc[nH]n1 | -7.1 | -7.0
- N#CN=c1nc[nH][nH]1: N#CNc1nc[nH]n1 | -15.6 | -16.4
- N#COCC(Nc1c[nH]cn1)C1CC1CSc1ccccc1: N#COCC(Nc1cnc[nH]1)C1CC1CSc1ccccc1 | -0.1 | 0.5
- N#COc1cn[nH]n1: N#COc1c[nH]nn1 | 3.3 | 3.3
- N#COc1cnn[nH]1: N#COc1c[nH]nn1 | -4.8 | -4.6
- N#COc1cnn[nH]1: N#COc1cn[nH]n1 | -8.0 | -7.9
- N#COc1c[nH]nn1: N#COc1cn[nH]n1 | -3.3 | -3.3
- N#CSC1=CC=CC(=O)C1: N#CSc1cccc(O)c1 | -18.0 | -17.2